# Conformers (calculated, isolated molecules, atoms numbered as in the SMILES, hydrogens last, ±0.1 kcal/mol)

## COC[C@@H](O)CC(=O)CCCl

| conformer | shape | energy above the lowest (kcal/mol) |
| --- | --- | --- |
| 1 | C1-O2-C3-C4 175°; O2-C3-C4-O5 -74°; C3-C4-O5-H18 89°; C3-C4-C6-C7 -68°; C4-C6-C7-O8 -57°; hydrogen bond O5-H···O8 1.97 Å | 0.00 |
| 2 | C1-O2-C3-C4 -175°; O2-C3-C4-O5 58°; C3-C4-O5-H18 -46°; C3-C4-C6-C7 72°; C4-C6-C7-O8 0°; hydrogen bond O5-H···O2 2.22 Å | 0.48 |
| 3 | C1-O2-C3-C4 174°; O2-C3-C4-O5 -59°; C3-C4-O5-H18 46°; C3-C4-C6-C7 70°; C4-C6-C7-O8 7°; hydrogen bond O5-H···O2 2.26 Å | 0.52 |
| 4 | C1-O2-C3-C4 -177°; O2-C3-C4-O5 57°; C3-C4-O5-H18 -46°; C3-C4-C6-C7 73°; C4-C6-C7-O8 -5°; hydrogen bond O5-H···O2 2.21 Å | 0.64 |
| 5 | C1-O2-C3-C4 175°; O2-C3-C4-O5 -60°; C3-C4-O5-H18 46°; C3-C4-C6-C7 70°; C4-C6-C7-O8 3°; hydrogen bond O5-H···O2 2.26 Å | 0.81 |

## CS/C=C/C=C/C=C/c1cccs1

| conformer | shape | energy above the lowest (kcal/mol) |
| --- | --- | --- |
| 1 | C1-S2-C3-C4 180°; C3-C4-C5-C6 -180°; C5-C6-C7-C8 180°; C7-C8-C9-C10 180° | 0.00 |
| 2 | C1-S2-C3-C4 152°; C3-C4-C5-C6 180°; C5-C6-C7-C8 179°; C7-C8-C9-C10 -5° | 0.94 |
| 3 | C1-S2-C3-C4 180°; C3-C4-C5-C6 -180°; C5-C6-C7-C8 180°; C7-C8-C9-C10 0° | 1.10 |
| 4 | C1-S2-C3-C4 0°; C3-C4-C5-C6 -179°; C5-C6-C7-C8 26°; C7-C8-C9-C10 15° | 2.73 |
| 5 | C1-S2-C3-C4 151°; C3-C4-C5-C6 -180°; C5-C6-C7-C8 20°; C7-C8-C9-C10 -176° | 3.18 |

## COCC[C@@H]1NCC[C@@]1(NC(=O)Nc1cccc(NN)c1)OC

| conformer | shape | energy above the lowest (kcal/mol) |
| --- | --- | --- |
| 1 | C1-O2-C3-C4 -178°; O2-C3-C4-C5 -175°; C3-C4-C5-N6 -67°; C8-C9-N10-C11 57°; C9-N10-C11-O12 -11°; hydrogen bond N20-H···O2 2.16 Å | 0.00 |
| 2 | C1-O2-C3-C4 175°; O2-C3-C4-C5 -59°; C3-C4-C5-N6 80°; C8-C9-N10-C11 56°; C9-N10-C11-O12 -158°; hydrogen bond N10-H···O2 2.02 Å; hydrogen bond N13-H···O22 2.01 Å | 3.25 |
| 3 | C1-O2-C3-C4 -177°; O2-C3-C4-C5 46°; C3-C4-C5-N6 168°; C8-C9-N10-C11 56°; C9-N10-C11-O12 -166°; hydrogen bond N10-H···O2 1.95 Å; hydrogen bond N13-H···O22 2.06 Å | 3.82 |
| 4 | C1-O2-C3-C4 177°; O2-C3-C4-C5 168°; C3-C4-C5-N6 176°; C8-C9-N10-C11 54°; C9-N10-C11-O12 -143°; hydrogen bond N13-H···O22 1.96 Å | 4.29 |
| 5 | C1-O2-C3-C4 179°; O2-C3-C4-C5 171°; C3-C4-C5-N6 178°; C8-C9-N10-C11 35°; C9-N10-C11-O12 20° | 4.94 |